Vibrations, calculated (isolated molecules, harmonic):

c1ccc(NC[C@@H]2NC[C@H]3CCSC[C@H]3N2)nc1, C13H20N4S

Vibrational wavenumbers, cm⁻¹: 20, 30, 44, 91, 99, 126, 169, 188, 252, 257, 283, 295, 320, 344, 366, 369, 413, 424, 454, 486, 526, 535, 589, 616, 634, 643, 676, 685, 705, 744, 746, 783, 795, 831, 843, 860, 867, 897, 914, 940, 966, 980, 998, 999, 1004, 1030, 1050, 1062, 1066, 1092, 1096, 1111, 1114, 1132, 1143, 1167, 1187, 1205, 1218, 1224, 1251, 1278, 1284, 1289, 1297, 1317, 1321, 1332, 1347, 1353, 1370, 1382, 1391, 1401, 1419, 1423, 1449, 1458, 1472, 1474, 1479, 1484, 1512, 1522, 1527, 1551, 1624, 1656, 2917, 2985, 3015, 3016, 3022, 3025, 3029, 3034, 3069, 3085, 3100, 3118, 3137, 3170, 3179, 3197, 3220, 3528, 3531, 3656
Zero-point energy: 206.4 kcal/mol
Entropy at 298.15 K (vibrations below 60 cm^-1 counted as 60): 528.9 J/(mol K)
Rotational constants (GHz): 1.166, 0.169, 0.161

c1ccc(NC[C@@H]2OCCCC[C@@H]3CCCCO[C@H]32)nc1, C17H26N2O2

Vibrational wavenumbers, cm⁻¹: 21, 32, 44, 54, 81, 110, 142, 149, 166, 196, 220, 232, 241, 276, 282, 295, 321, 344, 360, 398, 410, 416, 457, 474, 479, 508, 523, 530, 572, 604, 617, 633, 689, 747, 787, 798, 821, 833, 833, 844, 862, 864, 889, 907, 930, 943, 970, 979, 988, 998, 1000, 1004, 1027, 1051, 1060, 1069, 1078, 1098, 1110, 1118, 1121, 1124, 1144, 1150, 1165, 1169, 1170, 1175, 1215, 1220, 1243, 1248, 1264, 1269, 1284, 1298, 1300, 1312, 1319, 1323, 1330, 1348, 1358, 1366, 1380, 1386, 1389, 1395, 1396, 1403, 1405, 1408, 1414, 1417, 1434, 1466, 1477, 1477, 1485, 1486, 1495, 1498, 1502, 1510, 1512, 1520, 1546, 1622, 1649, 2980, 3000, 3009, 3010, 3015, 3016, 3023, 3025, 3030, 3032, 3039, 3046, 3061, 3066, 3067, 3069, 3078, 3081, 3085, 3088, 3112, 3168, 3187, 3213, 3218, 3587
Zero-point energy: 262.2 kcal/mol
Entropy at 298.15 K (vibrations below 60 cm^-1 counted as 60): 585.5 J/(mol K)
Rotational constants (GHz): 0.536, 0.157, 0.128

c1ccc(NC[C@@H]2OCCCC[C@H]3CCCCO[C@@H]32)nc1, C17H26N2O2

Vibrational wavenumbers, cm⁻¹: 15, 26, 49, 60, 80, 117, 134, 150, 178, 202, 224, 226, 261, 284, 299, 317, 327, 341, 376, 391, 415, 421, 452, 477, 507, 520, 539, 546, 565, 572, 621, 646, 705, 750, 773, 788, 796, 811, 824, 833, 856, 864, 892, 911, 936, 949, 958, 962, 981, 998, 999, 1002, 1018, 1048, 1054, 1063, 1073, 1095, 1099, 1110, 1121, 1128, 1141, 1154, 1167, 1168, 1175, 1184, 1213, 1228, 1241, 1245, 1261, 1277, 1290, 1293, 1307, 1318, 1319, 1322, 1334, 1344, 1367, 1371, 1376, 1381, 1388, 1392, 1396, 1397, 1404, 1414, 1415, 1418, 1428, 1463, 1483, 1485, 1486, 1490, 1493, 1500, 1501, 1503, 1512, 1514, 1548, 1622, 1648, 2979, 2983, 2991, 2995, 3005, 3022, 3027, 3031, 3034, 3047, 3052, 3052, 3061, 3063, 3069, 3070, 3072, 3079, 3093, 3094, 3139, 3169, 3185, 3204, 3219, 3615
Zero-point energy: 262.3 kcal/mol
Entropy at 298.15 K (vibrations below 60 cm^-1 counted as 60): 580.2 J/(mol K)
Rotational constants (GHz): 0.388, 0.246, 0.194